**Geometry of NS(=O)(=O)[C@@H]1C[C@H]2CSCC[C@H]21, C7H13NO2S2, computed (isolated molecules, Å, at the energy minimum)**

25
C7H13NO2S2
H 1.50 3.44 -1.52
H -3.16 -0.30 1.85
H -1.66 0.61 1.91
C 0.33 -1.35 1.92
H 0.59 -2.53 0.15
H -2.41 0.36 -0.46
C 0.46 0.50 -0.38
H -0.54 -1.07 -1.43
O 0.88 0.62 -2.94
C -0.54 -0.68 -0.41
C 1.59 -0.52 -0.12
S -1.35 -1.69 2.48
N 1.80 2.48 -1.57
O -0.67 2.27 -1.88
H 0.30 1.19 0.45
H 0.99 -2.04 2.45
C -1.97 -0.50 0.06
H 2.53 2.33 -2.25
H 2.01 -0.87 -1.06
H 0.59 -0.34 2.26
H -2.54 -1.38 -0.23
H 2.38 -0.21 0.57
C 0.50 -1.48 0.42
C -2.11 -0.32 1.57
S 0.52 1.47 -1.85

Rotational constants (GHz): 1.671, 0.431, 0.391